Tautomeric equilibria, calculated (isolated molecules, 298.15 K, from a machine-learned potential, ±0.6 kcal/mol):

tautomer A	tautomer B	ΔH (A to B) (kcal/mol)	ΔG (A to B) (kcal/mol)	B at equilibrium (%)
N#Cc1ccc2ccc(C(=N)O)cc2n1	N#Cc1ccc2ccc(C(N)=O)cc2n1	-12.0	-12.3	>99
N#Cc1ccc2ccc(=N)cc-2[nH]1	N#Cc1ccc2ccc(N)cc2n1	-26.6	-26.4	>99
N#Cc1ccc2c(n1)CC(=O)C=C2	N#Cc1ccc2ccc(O)cc2n1	-10.2	-9.5	>99
N#Cc1ccc2ccc(=O)cc-2[nH]1	N#Cc1ccc2ccc(O)cc2n1	-16.7	-16.3	>99
N#Cc1ccc2ccc(=O)[nH]c2c1	N#Cc1ccc2ccc(O)nc2c1	2.1	2.3	2
N#Cc1ccc2c(c1)=NC(=O)CC=2	N#Cc1ccc2ccc(O)nc2c1	-37.4	-36.4	>99
N#Cc1ccc2ccc(=S)cc-2[nH]1	N#Cc1ccc2ccc(S)cc2n1	-18.1	-18.4	>99
N#Cc1ccc2c(n1)CC(=S)C=C2	N#Cc1ccc2ccc(S)cc2n1	-16.3	-16.2	>99
N#Cc1ccc2c(c1)=NC(=S)CC=2	N#Cc1ccc2ccc(S)nc2c1	-39.8	-39.4	>99
N#Cc1ccc2ccc(=S)[nH]c2c1	N#Cc1ccc2ccc(S)nc2c1	1.2	1.0	16
N=C(O)c1ccc2ccc(Br)cc2n1	NC(=O)c1ccc2ccc(Br)cc2n1	-11.3	-11.8	>99
N=C(O)c1ccc2ccc(Br)nc2c1	NC(=O)c1ccc2ccc(Br)nc2c1	-11.9	-12.3	>99